**Heats of reaction (calculated, isolated molecules, 298.15 K, from a machine-learned potential, ±0.03 eV)**

| reaction | ΔH (eV) | Gibbs energy of reaction (eV) |
| --- | --- | --- |
| CC(=O)C[SiH2]CCO + water, O ⇌ CC(O)(O)C[SiH2]CCO | -0.121 | 0.420 |
| CC(=O)C[SiH2]CCO ⇌ CC(=O)C[SiH2]CC=O + hydrogen, [H][H] | 0.798 | 0.382 |
| CC(=O)C[SiH2]CCO + methylamine, CN ⇌ CN=C(C)C[SiH2]CCO + water, O | 0.010 | 0.044 |
| CC(=O)C[SiH2]CCO + hydrogen cyanide, C#N ⇌ CC(O)(C#N)C[SiH2]CCO | -0.286 | 0.214 |
| CC(=O)C[SiH2]F + water, O ⇌ CC(O)(O)C[SiH2]F | -0.216 | 0.330 |
| CC(=O)C[SiH2]F + hydrogen, [H][H] ⇌ CC(O)C[SiH2]F | -0.527 | -0.133 |
| CC(=O)C[SiH2]F + methane, C ⇌ ethane, CC + O=CC[SiH2]F | 0.459 | 0.421 |
| CC(=O)C[SiH2]F + methylamine, CN ⇌ CN=C(C)C[SiH2]F + water, O | 0.012 | 0.077 |
| CC(=O)C[SiH2]NC(C)=O + methanol, CO ⇌ COC(C)(O)C[SiH2]NC(C)=O | -0.360 | 0.227 |
| CC(=O)C[SiH2]NC(C)=O + chlorine, ClCl ⇌ CC(=O)N[SiH2]C(Cl)C(C)=O + hydrogen chloride, Cl | -1.101 | -1.104 |
| CC(=O)C[SiH2]NC(C)=O + hydrogen, [H][H] ⇌ CC(=O)N[SiH2]CC(C)O | -0.562 | -0.175 |
| CC(=O)C[SiH2]NC(C)=O + hydroxylamine, NO ⇌ CC(=O)N[SiH2]CC(C)=NO + water, O | -0.500 | -0.435 |
| CC(=O)NC[SiH2]CCO + methane, C ⇌ CC[SiH2]CNC(C)=O + methanol, CO | 0.323 | 0.214 |
| CC(=O)NC[SiH2]CCO ⇌ CC(=O)NC[SiH2]CC=O + hydrogen, [H][H] | 0.629 | 0.247 |
| CC(=O)NC[SiH2]CCO + chlorine, ClCl ⇌ CC(=O)NC[SiH2]C(Cl)CO + hydrogen chloride, Cl | -1.357 | -1.300 |
| CC(=O)NC[SiH2]CCO + methane, C ⇌ ethane, CC + O=CNC[SiH2]CCO | 0.348 | 0.354 |
| CC(=O)NC[SiH2]S + methane, C ⇌ ethane, CC + O=CNC[SiH2]S | 0.399 | 0.379 |
| CC(=O)NC[SiH2]S + chlorine, ClCl ⇌ CC(=O)NC(Cl)[SiH2]S + hydrogen chloride, Cl | -1.396 | -1.360 |
| CC(=O)NC[SiH2]S + water, O ⇌ acetic acid, CC(=O)O + NC[SiH2]S | 0.273 | 0.205 |
| CC(=O)NC[SiH2]S + chlorine, ClCl ⇌ O=C(CCl)NC[SiH2]S + hydrogen chloride, Cl | -1.151 | -1.121 |
| CC(=O)N[SiH2]Cc1ccccc1 + chlorine, ClCl ⇌ CC(=O)N[SiH2]Cc1ccccc1Cl + hydrogen chloride, Cl | -1.308 | -1.266 |
| CC(=O)N[SiH2]Cc1ccccc1 + methane, C ⇌ ethane, CC + O=CN[SiH2]Cc1ccccc1 | 0.416 | 0.395 |
| CC(=O)N[SiH2]Cc1ccccc1 + water, O ⇌ acetic acid, CC(=O)O + N[SiH2]Cc1ccccc1 | 0.188 | 0.102 |
| CC(=O)N[SiH2]Cc1ccccc1 + methane, C ⇌ C[SiH2]NC(C)=O + toluene, Cc1ccccc1 | 0.143 | -0.014 |